Tautomers (calculated, isolated molecules, 298.15 K, ±0.02 eV):

tautomer A: tautomer B, ΔH (A to B) (eV), ΔG (A to B) (eV)
- C=C(O)OCC=CC=C(O)O: CC(=O)OCC=CCC(=O)O, -1.978, -1.939
- C=C(O)OCC=CCC(=O)O: CC(=O)OCC=CCC(=O)O, -1.129, -1.099
- CC(=O)OCC=CC=C(O)O: CC(=O)OCC=CCC(=O)O, -0.865, -0.822
- C=C(O)OCC=CCC(C)(C)C: CC(=O)OCC=CCC(C)(C)C, -1.143, -1.148
- C=C(O)OCC=CCC(C)C: CC(=O)OCC=CCC(C)C, -1.156, -1.171
- C=C(O)OCC=CCC1CC1: CC(=O)OCC=CCC1CC1, -1.118, -1.138
- C=C(O)OCC=CC=CO: CC(=O)OCC=CCC=O, -1.294, -1.329
- CC(=O)OCC=CC=CO: CC(=O)OCC=CCC=O, -0.147, -0.163
- C=C(O)OCC=CCC=O: CC(=O)OCC=CCC=O, -1.124, -1.142
- C=C(O)OCC=CCOS(=O)(=O)O: CC(=O)OCC=CCOS(=O)(=O)O, -1.283, -1.339
- C=C(O)OCC=CCP(C)(C)=O: CC(=O)OCC=CCP(C)(C)=O, -1.180, -1.174
- C=C(O)OCC=CCS(C)(=O)=O: CC(=O)OCC=CCS(C)(=O)=O, -1.161, -1.186
- C=C(O)OCC=CC=[N+]([O-])O: CC(=O)OCC=CC[N+](=O)[O-], -1.409, -1.427
- C=C(O)OCC=CC[N+](=O)[O-]: CC(=O)OCC=CC[N+](=O)[O-], -1.143, -1.145
- CC(=O)OCC=CC=[N+]([O-])O: CC(=O)OCC=CC[N+](=O)[O-], -0.273, -0.257
- CC(C)(C)CC=CC=C(O)N=[N+]=[N-]: CC(C)(C)CC=CCC(=O)N=[N+]=[N-], -0.662, -0.658
- CC(C)(C)C=CC=CC(O)=N[NH+]=[N-]: CC(C)(C)CC=CCC(=O)N=[N+]=[N-], -1.994, -2.009
- CC(C)(C)CC=CC=C(O)O: CC(C)(C)CC=CCC(=O)O, -0.896, -0.881
- CC(C)(C)CC=CC=C(N)O: CC(C)(C)CC=CCC(N)=O, -0.832, -0.829
- CC(C)(C)CC=CCC(=N)O: CC(C)(C)CC=CCC(N)=O, -0.478, -0.497